**Calculated conformers (gas phase, atoms numbered as in the SMILES, hydrogens last, ±0.4 kJ/mol)**

**Cc1ccc([C@H]2C(=O)OC[C@H]2[Si](C)(C)C)cc1**

conformer	shape	relative energy (kJ/mol)
1	C4-C5-C6-C7 -38°; C10-C11-Si12-C13 -61°	0.00
2	C4-C5-C6-C7 -38°; C10-C11-Si12-C13 -60°	0.06
3	C4-C5-C6-C7 -17°; C10-C11-Si12-C13 58°	3.56

**Cc1ccc([C@H]2C(=O)OC[C@H]2c2cccs2)cc1**

conformer	shape	relative energy (kJ/mol)
1	C4-C5-C6-C7 157°; C10-C11-C12-C13 39°	0.00
2	C4-C5-C6-C7 -30°; C10-C11-C12-C13 -149°	1.46
3	C4-C5-C6-C7 -151°; C10-C11-C12-C13 79°	7.81
4	C4-C5-C6-C7 -89°; C10-C11-C12-C13 155°	12.80

**Cc1ccc([C@H]2C(=O)OC[C@@H]2c2cccs2)cc1**

conformer	shape	relative energy (kJ/mol)
1	C4-C5-C6-C7 -35°; C10-C11-C12-C13 130°	0.00
2	C4-C5-C6-C7 149°; C10-C11-C12-C13 130°	0.12
3	C4-C5-C6-C7 151°; C10-C11-C12-C13 -48°	2.69
4	C4-C5-C6-C7 148°; C10-C11-C12-C13 -43°	2.72
5	C4-C5-C6-C7 -54°; C10-C11-C12-C13 -99°	5.51

**Cc1ccc([C@H]2COC(=O)[C@@H]2CC(=O)O)cc1**

conformer	shape	relative energy (kJ/mol)
1	C4-C5-C6-C7 122°; C9-C11-C12-C13 -58°; C11-C12-C13-O14 -4°; C12-C13-O15-H29 -179°	0.00
2	C4-C5-C6-C7 121°; C9-C11-C12-C13 -58°; C11-C12-C13-O14 -4°; C12-C13-O15-H29 -179°	0.14
3	C4-C5-C6-C7 -65°; C9-C11-C12-C13 156°; C11-C12-C13-O14 -26°; C12-C13-O15-H29 177°	1.79
4	C4-C5-C6-C7 119°; C9-C11-C12-C13 76°; C11-C12-C13-O14 29°; C12-C13-O15-H29 -179°	2.86
5	C4-C5-C6-C7 -61°; C9-C11-C12-C13 81°; C11-C12-C13-O14 123°; C12-C13-O15-H29 2°; hydrogen bond O15-H···O10 1.77 Å	4.31

**Cc1ccc([C@H]2COC(=O)[C@H]2CO)cc1**

conformer	shape	relative energy (kJ/mol)
1	C4-C5-C6-C7 -37°; C9-C11-C12-O13 -65°; C11-C12-O13-H27 58°; hydrogen bond O13-H···O10 2.12 Å	0.00
2	C4-C5-C6-C7 -35°; C9-C11-C12-O13 -173°; C11-C12-O13-H27 -176°	6.42
3	C4-C5-C6-C7 -49°; C9-C11-C12-O13 50°; C11-C12-O13-H27 -82°	6.74
4	C4-C5-C6-C7 -33°; C9-C11-C12-O13 44°; C11-C12-O13-H27 -65°; hydrogen bond O13-H···O10 2.24 Å	10.27
5	C4-C5-C6-C7 134°; C9-C11-C12-O13 53°; C11-C12-O13-H27 -159°	10.40

**Cc1ccc([C@H]2COC(=O)[C@H]2Cl)cc1**

conformer	shape	relative energy (kJ/mol)
1	C4-C5-C6-C7 -171°	0.00
2	C4-C5-C6-C7 -41°	1.41